Calculated positions (Å), relaxed molecules. Atoms in the order of the SMILES, hydrogens last

atom x y z
N1 -0.718 -0.219 1.338
C2 -0.773 0.773 0.385
O3 -1.510 1.733 0.450
N4 0.133 0.621 -0.648
C5 1.071 -0.417 -0.740
F6 0.469 -1.645 -1.056
H7 -1.461 -0.143 2.011
H8 -0.537 -1.155 1.017
H9 -0.034 1.222 -1.435
H10 1.576 -0.571 0.210
H11 1.784 -0.199 -1.529

SMILES: NC(=O)NCF

atom x y z
C1 -2.068 0.130 -4.510
O2 -2.341 0.470 -3.170
C3 -1.252 0.152 -2.332
C4 -1.630 0.542 -0.924
C5 -0.542 0.247 0.078
O6 0.517 -0.268 -0.277
C7 -0.818 0.601 1.465
C8 0.061 0.383 2.469
N9 1.292 -0.182 2.294
C10 2.158 -0.394 3.353
C11 3.484 -0.992 2.970
O12 1.867 -0.098 4.490
H13 -2.938 0.402 -5.100
H14 -1.194 0.673 -4.884
H15 -1.882 -0.943 -4.614
H16 -1.026 -0.918 -2.386
H17 -0.353 0.689 -2.651
H18 -2.537 0.017 -0.619
H19 -1.868 1.607 -0.880
H20 -1.768 1.054 1.704
H21 -0.161 0.647 3.494
H22 1.532 -0.439 1.345
H23 4.241 -0.210 3.021
H24 3.743 -1.756 3.698
H25 3.481 -1.416 1.970

SMILES: COCCC(=O)/C=C\NC(C)=O

atom x y z
C1 -0.389 -2.006 0.467
C2 -0.009 -0.772 0.811
C3 0.377 -0.393 2.208
N4 0.085 0.317 -0.075
C5 -0.201 0.349 -1.416
C6 -0.029 1.711 -2.048
O7 -0.580 -0.617 -2.047
H8 -0.422 -2.761 1.238
H9 -0.660 -2.262 -0.541
H10 1.398 -0.008 2.239
H11 0.318 -1.258 2.862
H12 -0.284 0.382 2.599
H13 0.393 1.183 0.330
H14 0.858 2.224 -1.678
H15 0.044 1.584 -3.122
H16 -0.900 2.327 -1.826

SMILES: C=C(C)NC(C)=O

atom x y z
N1 0.717 -1.026 1.897
C2 0.853 -0.523 0.739
C3 -0.208 -0.434 -0.324
C4 -0.419 0.981 -0.800
F5 0.704 1.501 -1.309
F6 -0.815 1.782 0.192
F7 -1.352 1.033 -1.755
H8 -0.237 -1.362 2.035
H9 1.830 -0.124 0.475
H10 -1.160 -0.809 0.046
H11 0.086 -1.019 -1.196

SMILES: N=CCC(F)(F)F

atom x y z
O1 -4.737 -1.550 1.601
N2 -4.186 -2.003 0.608
O3 -4.550 -3.002 0.005
C4 -3.005 -1.293 0.103
C5 -2.582 -0.147 0.760
C6 -1.463 0.512 0.277
C7 -0.781 0.034 -0.844
C8 0.439 0.783 -1.331
O9 0.897 0.151 -2.516
C10 1.516 0.833 -0.273
C11 1.880 2.041 0.311
C12 2.865 2.081 1.297
C13 3.493 0.909 1.694
C14 3.137 -0.304 1.107
C15 2.151 -0.343 0.132
C16 -1.230 -1.117 -1.483
C17 -2.351 -1.792 -1.009
H18 -3.122 0.206 1.623
H19 -1.109 1.402 0.781
H20 0.133 1.812 -1.554
H21 1.744 0.540 -2.743
H22 1.394 2.956 -0.004
H23 3.140 3.024 1.745
H24 4.259 0.936 2.457
H25 3.625 -1.218 1.417
H26 1.866 -1.283 -0.323
H27 -0.704 -1.481 -2.352
H28 -2.717 -2.686 -1.488

SMILES: O=[N+]([O-])c1ccc([C@H](O)c2ccccc2)cc1

atom x y z
O1 -0.387 3.918 -2.817
C2 -0.618 3.275 -1.832
O3 -0.742 3.807 -0.616
C4 -0.795 1.779 -1.860
C5 -0.697 1.069 -3.043
C6 -0.880 -0.302 -2.937
N7 -1.129 -0.909 -1.775
C8 -1.198 -0.132 -0.691
C9 -1.412 -0.804 0.635
C10 -0.081 -1.072 1.297
C11 0.716 -2.133 0.866
C12 1.958 -2.360 1.445
C13 2.420 -1.527 2.459
C14 1.632 -0.469 2.893
C15 0.388 -0.242 2.313
N16 -1.046 1.197 -0.688
H17 -0.921 3.066 -0.010
H18 -0.493 1.570 -3.975
H19 -0.829 -0.941 -3.809
H20 -2.015 -0.154 1.266
H21 -1.945 -1.736 0.464
H22 0.359 -2.776 0.073
H23 2.567 -3.186 1.105
H24 3.387 -1.703 2.908
H25 1.983 0.181 3.683
H26 -0.223 0.585 2.651

SMILES: O=C(O)c1ccnc(Cc2ccccc2)n1

atom x y z
C1 2.164 -1.207 0.473
C2 0.704 -1.052 0.087
C3 0.264 0.385 0.115
O4 0.920 1.335 0.402
O5 -1.065 0.435 -0.254
N6 -1.558 1.744 -0.254
C7 -2.776 1.757 -0.590
F8 -3.496 0.691 -0.900
H9 2.343 -0.819 1.473
H10 2.449 -2.257 0.453
H11 2.805 -0.659 -0.212
H12 0.508 -1.437 -0.914
H13 0.049 -1.610 0.758
H14 -3.309 2.693 -0.638

SMILES: CCC(=O)O/N=C\F

atom x y z
O1 1.631 2.546 0.192
C2 1.549 1.437 -0.674
C3 0.992 1.843 -2.030
Cl4 2.056 3.061 -2.794
C5 0.629 0.413 -0.063
C6 0.807 -0.940 -0.348
C7 -0.067 -1.889 0.164
C8 -1.126 -1.482 0.968
C9 -2.100 -2.499 1.482
F10 -3.081 -2.730 0.596
F11 -1.515 -3.677 1.723
F12 -2.688 -2.104 2.616
C13 -1.309 -0.136 1.262
C14 -0.433 0.810 0.746
H15 2.130 3.231 -0.263
H16 2.537 0.991 -0.825
H17 0.011 2.297 -1.917
H18 0.939 0.993 -2.705
H19 1.640 -1.253 -0.962
H20 0.077 -2.937 -0.050
H21 -2.127 0.171 1.897
H22 -0.557 1.855 0.984

SMILES: O[C@H](CCl)c1ccc(C(F)(F)F)cc1